Conformers, calculated (isolated molecules, atoms numbered as in the SMILES, hydrogens last, ±0.004 eV)

C=CCC(=O)C[C@H](O)C(C)=O

conformer: shape | energy above the lowest (eV)
1: C1-C2-C3-C4 -129°; C2-C3-C4-O5 -12°; C3-C4-C6-C7 150°; C4-C6-C7-O8 67°; C6-C7-O8-H20 -53°; hydrogen bond O8-H···O5 2.01 Å | 0.000
2: C1-C2-C3-C4 -115°; C2-C3-C4-O5 -126°; C3-C4-C6-C7 160°; C4-C6-C7-O8 66°; C6-C7-O8-H20 -56°; hydrogen bond O8-H···O5 2.04 Å | 0.011
3: C1-C2-C3-C4 128°; C2-C3-C4-O5 18°; C3-C4-C6-C7 -167°; C4-C6-C7-O8 -63°; C6-C7-O8-H20 62°; hydrogen bond O8-H···O5 2.07 Å | 0.028
4: C1-C2-C3-C4 9°; C2-C3-C4-O5 -109°; C3-C4-C6-C7 -153°; C4-C6-C7-O8 68°; C6-C7-O8-H20 -135°; hydrogen bond O8-H···O11 1.96 Å | 0.038
5: C1-C2-C3-C4 109°; C2-C3-C4-O5 -105°; C3-C4-C6-C7 -168°; C4-C6-C7-O8 -63°; C6-C7-O8-H20 61°; hydrogen bond O8-H···O5 2.06 Å | 0.049

NCc1nc(F)co1

1: H9-N1-C2-C3 58°; N1-C2-C3-N4 1° | 0.000
2: H9-N1-C2-C3 -58°; N1-C2-C3-N4 62° | 0.070
3: H9-N1-C2-C3 177°; N1-C2-C3-N4 -124° | 0.076